Calculated heats of reaction (gas phase, 298.15 K, ±0.6 kcal/mol):

reaction,reaction enthalpy (kcal/mol),Gibbs energy of reaction (kcal/mol)
C#CCC(Cl)C(O)C(F)F ⇌ C#CC=CC(O)C(F)F + Cl,12.9,1.9
C#CC=CC(O)C(O)O ⇌ C#CC=CC(O)C=O + O,7.7,-3.4